**Reaction thermochemistry (calculated, gas phase, 298.15 K, ±0.7 kcal/mol)**

reaction: type, reaction enthalpy (kcal/mol), Gibbs energy of reaction (kcal/mol), log10 K
CS(=O)(=O)c1nccc(Cl)n1 + ClCl ⇌ CS(=O)(=O)c1ncc(Cl)c(Cl)n1 + Cl: chlorination of the aromatic ring, -25.3, -24.8, 18.2
CS(=O)(=O)c1nccc(N)n1 + ClCl ⇌ Nc1ccnc(S(=O)(=O)CCl)n1 + Cl: chlorination of a saturated carbon, -22.6, -22.0, 16.2
CS(=O)(=O)c1nccc(S)n1 + ClCl ⇌ CS(=O)(=O)c1nc(S)cc(Cl)n1 + Cl: chlorination of the aromatic ring, -29.6, -29.0, 21.3